# Calculated effects of one substituent (isolated molecules, 298.15 K, ±0.5 kcal/mol)

## Bond dissociation enthalpy

| substituent | molecule | product | bond dissociation enthalpy (kcal/mol) |
| --- | --- | --- | --- |
| 4-methylphenyl | Cc1ccc(-c2ccc(N)[nH]2)cc1 | Cc1ccc(-c2[c]cc(N)[nH]2)cc1 + [H] | 118.5 |
| isopropyl | CC(C)c1ccc(N)[nH]1 | CC(C)c1[c]cc(N)[nH]1 + [H] | 118.5 |
| isopropenyl | C=C(C)c1ccc(N)[nH]1 | C=C(C)c1[c]cc(N)[nH]1 + [H] | 118.7 |
| phenyl | Nc1ccc(-c2ccccc2)[nH]1 | Nc1c[c]c(-c2ccccc2)[nH]1 + [H] | 118.7 |
| aminomethyl | NCc1ccc(N)[nH]1 | NCc1[c]cc(N)[nH]1 + [H] | 118.8 |
| H | Nc1ccc[nH]1 | Nc1c[c]c[nH]1 + [H] | 118.8 |
| benzyl | Nc1ccc(Cc2ccccc2)[nH]1 | Nc1c[c]c(Cc2ccccc2)[nH]1 + [H] | 118.9 |
| amino | Nc1ccc(N)[nH]1 | Nc1[c]cc(N)[nH]1 + [H] | 118.9 |
| acetamido | CC(=O)Nc1ccc(N)[nH]1 | CC(=O)Nc1[c]cc(N)[nH]1 + [H] | 119.5 |
| methoxycarbonyl | COC(=O)c1ccc(N)[nH]1 | COC(=O)c1[c]cc(N)[nH]1 + [H] | 119.9 |
| trifluoromethyl | Nc1ccc(C(F)(F)F)[nH]1 | Nc1c[c]c(C(F)(F)F)[nH]1 + [H] | 119.9 |

| substituent | molecule | product | bond dissociation enthalpy (kcal/mol) |
| --- | --- | --- | --- |
| methoxy | COc1ccc(P(C)C)[nH]1 | COC1=CC=C(P(C)C)[N]1 + [H] | 79.6 |
| fluoro | CP(C)c1ccc(F)[nH]1 | CP(C)C1=CC=C(F)[N]1 + [H] | 86.4 |
| bromo | CP(C)c1ccc(Br)[nH]1 | CP(C)C1=CC=C(Br)[N]1 + [H] | 87.6 |
| isopropyl | CC(C)c1ccc(P(C)C)[nH]1 | CC(C)C1=CC=C(P(C)C)[N]1 + [H] | 89.2 |
| propargyl | C#CCc1ccc(P(C)C)[nH]1 | C#CCC1=CC=C(P(C)C)[N]1 + [H] | 89.8 |
| carboxymethyl | CP(C)c1ccc(CC(=O)O)[nH]1 | CP(C)C1=CC=C(CC(=O)O)[N]1 + [H] | 91.0 |
| H | CP(C)c1ccc[nH]1 | CP(C)C1=CC=C[N]1 + [H] | 92.1 |

## Hydrolysis of the C(=O)-N bond with O

| substituent | molecule | product | reaction enthalpy (kcal/mol) |
| --- | --- | --- | --- |
| propargyl | C#CCCN(C=O)Cc1ccco1 | C#CCCNCc1ccco1 + O=CO | 7.7 |
| hydroxy | O=CN(CO)Cc1ccco1 | O=CO + OCNCc1ccco1 | 8.1 |
| isopropenyl | C=C(C)CN(C=O)Cc1ccco1 | C=C(C)CNCc1ccco1 + O=CO | 8.3 |
| H | CN(C=O)Cc1ccco1 | CNCc1ccco1 + O=CO | 8.5 |
| vinyl | C=CCN(C=O)Cc1ccco1 | C=CCNCc1ccco1 + O=CO | 8.8 |
| isopropyl | CC(C)CN(C=O)Cc1ccco1 | CC(C)CNCc1ccco1 + O=CO | 9.6 |